Bond lengths and angles (calculated, isolated molecules, atoms numbered as in the SMILES, hydrogens last)

C(=N/[C@H]1CCOc2ccccc21)/[C@@]12CCCC[C@H]1CCSC2:

bond,length (Å)
C1=N2,1.272
N2-C3,1.459
C3-C4,1.528
C4-C5,1.512
C5-O6,1.427
O6-C7,1.361
C7:C8,1.396
C8:C9,1.384
C9:C10,1.394
C10:C11,1.386
C11:C12,1.396
C1-C13,1.531
C13-C14,1.541
C14-C15,1.524
C15-C16,1.524
C16-C17,1.524
C17-C18,1.529
C18-C19,1.529
C19-C20,1.520
C20-S21,1.806
S21-C22,1.804
C12-C3,1.510
C18-C13,1.552
C12:C7,1.396
C22-C13,1.536

angle,value (degrees)
N2-C1-C13,132.4
C1-N2-C3,123.2
N2-C3-C4,107.8
N2-C3-C12,108.9
C4-C3-C12,109.5
C3-C4-C5,109.2
C4-C5-O6,111.0
C5-O6-C7,115.3
O6-C7-C8,116.2
O6-C7-C12,123.3
C8-C7-C12,120.5
C7-C8-C9,120.1
C8-C9-C10,120.2
C9-C10-C11,119.2

C(=N\[C@H]1CCOc2ccccc21)/[C@]12CCCC[C@H]1CCSC2:

bond,length (Å)
C1=N2,1.267
N2-C3,1.454
C3-C4,1.522
C4-C5,1.511
C5-O6,1.424
O6-C7,1.364
C7:C8,1.395
C8:C9,1.384
C9:C10,1.393
C10:C11,1.386
C11:C12,1.396
C1-C13,1.512
C13-C14,1.530
C14-C15,1.527
C15-C16,1.526
C16-C17,1.527
C17-C18,1.532
C18-C19,1.530
C19-C20,1.519
C20-S21,1.804
S21-C22,1.802
C12-C3,1.514
C18-C13,1.546
C12:C7,1.397
C22-C13,1.542

angle,value (degrees)
N2-C1-C13,123.6
C1-N2-C3,117.3
N2-C3-C4,109.2
N2-C3-C12,110.2
C4-C3-C12,109.3
C3-C4-C5,109.2
C4-C5-O6,111.2
C5-O6-C7,115.2
O6-C7-C8,116.0
O6-C7-C12,123.3
C8-C7-C12,120.7
C7-C8-C9,120.0
C8-C9-C10,120.1
C9-C10-C11,119.3

CN(C)[C@H]1N[C@@H]1B(O)O:

bond,length (Å)
C1-N2,1.456
N2-C3,1.456
N2-C4,1.429
C4-N5,1.452
N5-C6,1.500
C6-B7,1.563
B7-O8,1.359
B7-O9,1.360
C6-C4,1.486

angle,value (degrees)
C1-N2-C3,110.6
C1-N2-C4,110.7
C3-N2-C4,110.2
N2-C4-N5,117.5
N2-C4-C6,117.9
N5-C4-C6,61.4
C4-N5-C6,60.4
N5-C6-B7,112.3
N5-C6-C4,58.2
B7-C6-C4,119.4
C6-B7-O8,118.7
C6-B7-O9,120.5
O8-B7-O9,120.7